# Bond dissociation enthalpies of CC(C)c1cn[nH]c1 (computed, gas phase, 298.15 K, from a machine-learned potential, ±0.02 eV)

bond: radicals formed | bond dissociation enthalpy (eV)
C-C: methyl radical, [CH3] + C[CH]c1cn[nH]c1 | 3.405
C-C: isopropyl radical, C[CH]C + [c]1cn[nH]c1 | 4.677
C-H: [CH2]C(C)c1cn[nH]c1 + hydrogen atom, [H] | 4.416
C-H: C[C](C)c1cn[nH]c1 + hydrogen atom, [H] | 3.792
C-H: CC(C)c1[c]n[nH]c1 + hydrogen atom, [H] | 5.062
N-H: CC(C)C1=C[N]N=C1 + hydrogen atom, [H] | 4.597
C-H: CC(C)c1[c][nH]nc1 + hydrogen atom, [H] | 5.174